Computed forces (±0.9 kJ/mol/Å), one bond to hydrogen stretched or pressed. Atoms in the order of the SMILES, hydrogens last

| molecule | bond | relaxed length (Å) | length (Å) | force on H, away from its neighbour (kJ/mol/Å) | energy above the relaxed shape (kJ/mol) |
| --- | --- | --- | --- | --- | --- |
| NC/C=C/C=C/C1CCC1 | C8–H20 | 1.091 | 1.004 | 356.2 | 14.3 |